One bond to hydrogen stretched or pressed, calculated positions (Å) and forces (eV/Å, ±0.009). Atoms in the order of the SMILES, hydrogens last

molecule    bond    relaxed length (Å)  length (Å)  force on H, away from its neighbour (eV/Å)  energy above the relaxed shape (eV)
NCO/C=C\CO  C2–H11  1.09                0.95        6.33                                        0.36

NCO/C=C\CO:

{"atoms": ["N", "C", "O", "C", "C", "C", "O", "H", "H", "H", "H", "H", "H", "H", "H", "H"],
 "positions": [[-0.34, -2.36, 0.48], [-1.4, -1.41, 0.35], [-1.01, -0.12, -0.14], [-0.31, 0.62, 0.78], [0.66, 1.47, 0.44], [1.18, 1.69, -0.95], [1.14, 0.54, -1.77], [0.35, -2.07, 1.16], [0.13, -2.5, -0.4], [-2.12, -1.77, -0.37], [-1.82, -1.3, 1.2], [-0.64, 0.5, 1.81], [1.08, 2.07, 1.24], [0.64, 2.52, -1.42], [2.23, 1.98, -0.9], [0.27, 0.13, -1.63]],
 "forces": [[0.08, -0.08, -0.15], [2.58, -0.83, -5.37], [0.08, 0.14, -0.13], [-0.05, -0.06, 0.02], [0.01, 0.0, -0.03], [0.0, -0.02, 0.01], [-0.01, -0.01, 0.0], [0.01, 0.02, 0.01], [0.0, -0.01, 0.05], [0.06, -0.01, -0.07], [-2.78, 0.8, 5.63], [0.02, 0.01, 0.0], [0.01, 0.01, 0.02], [-0.01, 0.01, 0.0], [-0.01, 0.0, 0.0], [0.01, 0.01, 0.01]]}